Conformers, calculated (isolated molecules, atoms numbered as in the SMILES, hydrogens last, ±0.1 kcal/mol)

O=S(=O)(c1ncncn1)[C@@H]1C[C@H](CCO)C1:

| conformer | shape | energy above the lowest (kcal/mol) |
| --- | --- | --- |
| 1 | O1-S2-C4-N5 -56°; O1-S2-C10-C11 59°; C11-C12-C13-C14 -64°; C12-C13-C14-O15 66°; C13-C14-O15-H27 -97°; hydrogen bond O15-H···O1 1.98 Å | 0.00 |
| 2 | O1-S2-C4-N5 -110°; O1-S2-C10-C11 -72°; C11-C12-C13-C14 66°; C12-C13-C14-O15 62°; C13-C14-O15-H27 179° | 0.28 |
| 3 | O1-S2-C4-N5 68°; O1-S2-C10-C11 -71°; C11-C12-C13-C14 -172°; C12-C13-C14-O15 -60°; C13-C14-O15-H27 -67° | 0.60 |
| 4 | O1-S2-C4-N5 -119°; O1-S2-C10-C11 40°; C11-C12-C13-C14 -173°; C12-C13-C14-O15 -61°; C13-C14-O15-H27 -67° | 0.70 |
| 5 | O1-S2-C4-N5 -107°; O1-S2-C10-C11 -73°; C11-C12-C13-C14 180°; C12-C13-C14-O15 61°; C13-C14-O15-H27 177° | 0.75 |

CC[C@H]1C[C@H](C(F)F)C[C@](OC)(OC(F)(F)F)S1:

| conformer | shape | energy above the lowest (kcal/mol) |
| --- | --- | --- |
| 1 | C1-C2-C3-C4 166°; C4-C5-C6-F7 60°; C9-C10-O11-C12 -177°; C9-C10-O13-C14 -83°; C10-O13-C14-F15 -76°; C2 on C3 axial; C6 on C5 equatorial; O11 on C10 axial; O13 on C10 equatorial | 0.00 |
| 2 | C1-C2-C3-C4 60°; C4-C5-C6-F7 61°; C9-C10-O11-C12 -176°; C9-C10-O13-C14 -31°; C10-O13-C14-F15 71°; C2 on C3 axial; C6 on C5 equatorial; O11 on C10 axial; O13 on C10 equatorial | 0.07 |
| 3 | C1-C2-C3-C4 71°; C4-C5-C6-F7 -62°; C9-C10-O11-C12 -177°; C9-C10-O13-C14 46°; C10-O13-C14-F15 165° | 1.86 |
| 4 | C1-C2-C3-C4 171°; C4-C5-C6-F7 -63°; C9-C10-O11-C12 177°; C9-C10-O13-C14 48°; C10-O13-C14-F15 165° | 1.98 |
| 5 | C1-C2-C3-C4 61°; C4-C5-C6-F7 57°; C9-C10-O11-C12 177°; C9-C10-O13-C14 49°; C10-O13-C14-F15 164° | 2.80 |

CC[C@H]1C[C@@H](C(F)F)C[C@](OC)(OC(F)(F)F)S1:

| conformer | shape | energy above the lowest (kcal/mol) |
| --- | --- | --- |
| 1 | C1-C2-C3-C4 175°; C4-C5-C6-F7 -59°; C9-C10-O11-C12 178°; C9-C10-O13-C14 57°; C10-O13-C14-F15 169°; C2 on C3 equatorial; C6 on C5 equatorial; O11 on C10 equatorial; O13 on C10 axial | 0.00 |
| 2 | C1-C2-C3-C4 66°; C4-C5-C6-F7 -59°; C9-C10-O11-C12 178°; C9-C10-O13-C14 57°; C10-O13-C14-F15 50°; C2 on C3 equatorial; C6 on C5 equatorial; O11 on C10 equatorial; O13 on C10 axial | 0.22 |
| 3 | C1-C2-C3-C4 66°; C4-C5-C6-F7 -58°; C9-C10-O11-C12 -56°; C9-C10-O13-C14 -170°; C10-O13-C14-F15 -39°; C2 on C3 equatorial; C6 on C5 equatorial; O11 on C10 equatorial; O13 on C10 axial | 0.73 |
| 4 | C1-C2-C3-C4 -58°; C4-C5-C6-F7 -177°; C9-C10-O11-C12 179°; C9-C10-O13-C14 55°; C10-O13-C14-F15 165°; C2 on C3 equatorial; C6 on C5 equatorial; O11 on C10 equatorial; O13 on C10 axial | 0.75 |
| 5 | C1-C2-C3-C4 -58°; C4-C5-C6-F7 -58°; C9-C10-O11-C12 -56°; C9-C10-O13-C14 -171°; C10-O13-C14-F15 84°; C2 on C3 equatorial; C6 on C5 equatorial; O11 on C10 equatorial; O13 on C10 axial | 1.26 |

CC[C@H]1C[C@@H](C(F)F)C[C@@](OC)(OC(F)(F)F)S1:

| conformer | shape | energy above the lowest (kcal/mol) |
| --- | --- | --- |
| 1 | C1-C2-C3-C4 175°; C4-C5-C6-F7 -176°; C9-C10-O11-C12 177°; C9-C10-O13-C14 -45°; C10-O13-C14-F15 76°; C2 on C3 equatorial; C6 on C5 equatorial; O11 on C10 axial; O13 on C10 equatorial | 0.00 |
| 2 | C1-C2-C3-C4 66°; C4-C5-C6-F7 -176°; C9-C10-O11-C12 177°; C9-C10-O13-C14 -45°; C10-O13-C14-F15 76°; C2 on C3 equatorial; C6 on C5 equatorial; O11 on C10 axial; O13 on C10 equatorial | 0.35 |
| 3 | C1-C2-C3-C4 173°; C4-C5-C6-F7 -59°; C9-C10-O11-C12 179°; C9-C10-O13-C14 34°; C10-O13-C14-F15 170°; C2 on C3 equatorial; C6 on C5 equatorial; O11 on C10 axial; O13 on C10 equatorial | 1.23 |
| 4 | C1-C2-C3-C4 66°; C4-C5-C6-F7 -59°; C9-C10-O11-C12 176°; C9-C10-O13-C14 82°; C10-O13-C14-F15 -48°; C2 on C3 equatorial; C6 on C5 equatorial; O11 on C10 axial; O13 on C10 equatorial | 1.55 |
| 5 | C1-C2-C3-C4 -58°; C4-C5-C6-F7 59°; C9-C10-O11-C12 179°; C9-C10-O13-C14 33°; C10-O13-C14-F15 50°; C2 on C3 equatorial; C6 on C5 equatorial; O11 on C10 axial; O13 on C10 equatorial | 1.81 |

C=C(C)/C(C)=C/c1cccs1:

| conformer | shape | energy above the lowest (kcal/mol) |
| --- | --- | --- |
| 1 | C1-C2-C4-C5 -6°; C4-C6-C7-C8 33° | 0.00 |
| 2 | C1-C2-C4-C5 -138°; C4-C6-C7-C8 34° | 2.34 |
| 3 | C1-C2-C4-C5 -134°; C4-C6-C7-C8 -33° | 2.46 |

C=C(C)/C(C)=C\c1cccs1:

| conformer | shape | energy above the lowest (kcal/mol) |
| --- | --- | --- |
| 1 | C1-C2-C4-C5 -68°; C4-C6-C7-C8 -20° | 0.00 |
| 2 | C1-C2-C4-C5 -73°; C4-C6-C7-C8 -16° | 0.02 |